## Conformers (calculated, isolated molecules, atoms numbered as in the SMILES, hydrogens last, machine-learned potential, ±0.4 kJ/mol)

### NNc1ccc(/C=N\O)cc1

| conformer | shape | ΔE (kJ/mol) |
| --- | --- | --- |
| 1 | H12-N1-N2-C3 -35°; N1-N2-C3-C4 159°; C5-C6-C7-N8 0°; C7-N8-O9-H18 180° | 0.00 |
| 2 | H12-N1-N2-C3 -34°; N1-N2-C3-C4 158°; C5-C6-C7-N8 -180°; C7-N8-O9-H18 180° | 0.02 |
| 3 | H12-N1-N2-C3 -93°; N1-N2-C3-C4 -22°; C5-C6-C7-N8 -179°; C7-N8-O9-H18 179° | 3.74 |
| 4 | H12-N1-N2-C3 92°; N1-N2-C3-C4 -161°; C5-C6-C7-N8 -180°; C7-N8-O9-H18 180° | 4.48 |

### NNc1cnn([C@H](N)C[C@H]2CCC[C@@H]3C[C@H]4CCCC[C@]432)n1

| conformer | shape | ΔE (kJ/mol) |
| --- | --- | --- |
| 1 | H23-N1-N2-C3 -28°; N1-N2-C3-C4 163°; N5-N6-C7-N8 -179°; N6-C7-N8-H28 57°; N6-C7-C9-C10 -168° | 0.00 |
| 2 | H23-N1-N2-C3 87°; N1-N2-C3-C4 -31°; N5-N6-C7-N8 44°; N6-C7-N8-H28 60°; N6-C7-C9-C10 -172° | 5.22 |
| 3 | H23-N1-N2-C3 87°; N1-N2-C3-C4 -31°; N5-N6-C7-N8 -97°; N6-C7-N8-H28 57°; N6-C7-C9-C10 -55° | 5.35 |
| 4 | H23-N1-N2-C3 28°; N1-N2-C3-C4 -166°; N5-N6-C7-N8 -126°; N6-C7-N8-H28 59°; N6-C7-C9-C10 -172° | 5.99 |
| 5 | H23-N1-N2-C3 -32°; N1-N2-C3-C4 -31°; N5-N6-C7-N8 -138°; N6-C7-N8-H28 59°; N6-C7-C9-C10 -151° | 7.92 |

### C(=C\[C@H]1CCCCCS1)/c1c[nH]c2ccccc12

| conformer | shape | ΔE (kJ/mol) |
| --- | --- | --- |
| 1 | C1-C2-C3-C4 124°; C2-C1-C10-C11 -170° | 0.00 |
| 2 | C1-C2-C3-C4 -8°; C2-C1-C10-C11 169° | 0.50 |
| 3 | C1-C2-C3-C4 -10°; C2-C1-C10-C11 7° | 2.58 |
| 4 | C1-C2-C3-C4 125°; C2-C1-C10-C11 -14° | 2.70 |
| 5 | C1-C2-C3-C4 0°; C2-C1-C10-C11 -160° | 4.19 |

### C=CCC/N=C(/CCC(C)=O)OC

| conformer | shape | ΔE (kJ/mol) |
| --- | --- | --- |
| 1 | C1-C2-C3-C4 -116°; C2-C3-C4-N5 67°; C3-C4-N5-C6 -99°; N5-C6-C7-C8 3°; C6-C7-C8-C9 67° | 0.00 |
| 2 | C1-C2-C3-C4 -116°; C2-C3-C4-N5 -177°; C3-C4-N5-C6 -178°; N5-C6-C7-C8 5°; C6-C7-C8-C9 66° | 0.24 |
| 3 | C1-C2-C3-C4 -116°; C2-C3-C4-N5 179°; C3-C4-N5-C6 85°; N5-C6-C7-C8 5°; C6-C7-C8-C9 66° | 1.13 |
| 4 | C1-C2-C3-C4 118°; C2-C3-C4-N5 -180°; C3-C4-N5-C6 -85°; N5-C6-C7-C8 4°; C6-C7-C8-C9 67° | 1.67 |
| 5 | C1-C2-C3-C4 -121°; C2-C3-C4-N5 -60°; C3-C4-N5-C6 -86°; N5-C6-C7-C8 4°; C6-C7-C8-C9 67° | 2.61 |